Geometry (calculated, isolated molecules, Å, at the energy minimum)

33
C12H17N3Si
H 4.7582 1.5677 0.7516
C 0.8028 1.3572 0.4487
H -3.7168 -5.4462 -1.1705
H 3.2542 3.4287 2.8336
Si 2.3864 2.2754 0.8176
C -0.7655 -0.1387 -0.0967
H -4.5006 -2.0478 -2.0716
C 3.8009 1.0846 0.5516
C -1.9241 -3.6772 -0.6026
H -3.1364 -0.1174 -1.4309
H 3.4359 4.3088 -0.1396
H -2.2685 1.3062 0.2750
H -1.5765 -4.6781 -0.3818
N -1.2950 1.0707 0.2131
N -3.8859 -4.6014 -1.6895
H 3.8207 0.7215 -0.4771
H 1.6721 4.3937 -0.2149
C -2.7984 -1.1116 -1.1680
N -0.3751 1.9901 0.5520
C 2.3524 2.8663 2.5863
C -3.5698 -2.2021 -1.5413
H 1.4906 3.5134 2.7518
H 2.2770 2.0258 3.2770
C 2.5305 3.7327 -0.3372
H 3.7197 0.2201 1.2122
H 2.5554 3.4065 -1.3775
C -1.1629 -2.5835 -0.2237
C 0.6004 0.0143 0.0463
C -1.5849 -1.2802 -0.4972
H 1.3502 -0.7340 -0.1446
C -3.1441 -3.5014 -1.2605
H -0.2322 -2.7385 0.3046
H -4.8705 -4.4255 -1.7961
SMILES: C[Si](C)(C)c1cc(-c2ccc(N)cc2)[nH]n1